Bond dissociation enthalpies, computed (gas phase, 298.15 K, ±0.5 kcal/mol)

C=CC(COC)OC#N

| bond | radicals formed | bond dissociation enthalpy (kcal/mol) |
| --- | --- | --- |
| C-C | [CH]=C (vinyl radical) + COC[CH]OC#N | 102.3 |
| C-C | C=C[CH]OC#N + [CH2]OC | 73.4 |
| C-O | [CH2]C(C=C)OC#N + C[O] (methoxy radical) | 85.6 |
| C-O | C=CC(C[O])OC#N + [CH3] (methyl radical) | 84.7 |
| C-O | C=C[CH]COC + N#C[O] | 53.5 |
| C-O | C=CC([O])COC + [C]#N | 109.1 |
| C-H | [CH]=CC(COC)OC#N + [H] (hydrogen atom) | 112.2 |
| C-H | C=[C]C(COC)OC#N + [H] (hydrogen atom) | 110.6 |
| C-H | C=C[C](COC)OC#N + [H] (hydrogen atom) | 86.3 |
| C-H | C=CC([CH]OC)OC#N + [H] (hydrogen atom) | 92.9 |
| C-H | [CH2]OCC(C=C)OC#N + [H] (hydrogen atom) | 97.0 |

CC1CC(F)C(=O)O1

| bond | radicals formed | bond dissociation enthalpy (kcal/mol) |
| --- | --- | --- |
| C-C | [CH3] (methyl radical) + O=C1O[CH]CC1F | 90.8 |
| C-F | CC1C[CH]C(=O)O1 + [F] (fluorine atom) | 103.8 |
| C-H | [CH2]C1CC(F)C(=O)O1 + [H] (hydrogen atom) | 103.4 |
| C-H | C[C]1CC(F)C(=O)O1 + [H] (hydrogen atom) | 96.2 |
| C-H | CC1[CH]C(F)C(=O)O1 + [H] (hydrogen atom) | 100.5 |
| C-H | CC1C[C](F)C(=O)O1 + [H] (hydrogen atom) | 93.4 |

[N-]=[N+]=CC=CC(F)(F)F

| bond | radicals formed | bond dissociation enthalpy (kcal/mol) |
| --- | --- | --- |
| C-C | [CH]=[N+]=[N-] + [CH]=CC(F)(F)F | 105.2 |
| C-C | [CH]=CC=[N+]=[N-] + F[C](F)F | 111.4 |
| C-F | [N-]=[N+]=CC=C[C](F)F + [F] (fluorine atom) | 110.5 |
| C-H | [N-]=[N+]=[C]C=CC(F)(F)F + [H] (hydrogen atom) | 96.7 |
| C-H | [N-]=[N+]=C[C]=CC(F)(F)F + [H] (hydrogen atom) | 95.8 |
| C-H | [N-]=[N+]=CC=[C]C(F)(F)F + [H] (hydrogen atom) | 115.0 |

COn1cccc1

| bond | radicals formed | bond dissociation enthalpy (kcal/mol) |
| --- | --- | --- |
| C-O | [CH3] (methyl radical) + [O]n1cccc1 | 56.2 |
| N-O | C[O] (methoxy radical) + C1=C[N]C=C1 | 45.0 |
| C-H | [CH2]On1cccc1 + [H] (hydrogen atom) | 99.1 |
| C-H | COn1[c]ccc1 + [H] (hydrogen atom) | 121.2 |
| C-H | COn1c[c]cc1 + [H] (hydrogen atom) | 119.1 |

CC(=O)CC#N

| bond | radicals formed | bond dissociation enthalpy (kcal/mol) |
| --- | --- | --- |
| C-C | [CH3] (methyl radical) + N#CC[C]=O | 87.2 |
| C-C | C[C]=O (acetyl radical) + [CH2]C#N | 74.6 |
| C-C | [CH2]C(C)=O + [C]#N | 112.8 |
| C-H | [CH2]C(=O)CC#N + [H] (hydrogen atom) | 95.8 |
| C-H | CC(=O)[CH]C#N + [H] (hydrogen atom) | 89.2 |

NC(=O)CC(=O)C=CO

| bond | radicals formed | bond dissociation enthalpy (kcal/mol) |
| --- | --- | --- |
| C-N | [NH2] (amino radical) + O=[C]CC(=O)C=CO | 101.4 |
| C-C | N[C]=O + [CH2]C(=O)C=CO | 81.8 |
| C-C | [CH2]C(N)=O + O=[C]C=CO | 85.4 |
| C-C | NC(=O)C[C]=O + [CH]=CO | 108.8 |
| C-O | [CH]=CC(=O)CC(N)=O + [OH] (hydroxyl radical) | 119.4 |
| N-H | [NH]C(=O)CC(=O)C=CO + [H] (hydrogen atom) | 115.2 |
| C-H | NC(=O)[CH]C(=O)C=CO + [H] (hydrogen atom) | 94.4 |
| C-H | NC(=O)CC(=O)[C]=CO + [H] (hydrogen atom) | 116.9 |
| C-H | NC(=O)CC(=O)C=[C]O + [H] (hydrogen atom) | 109.4 |
| O-H | NC(=O)CC(=O)C=C[O] + [H] (hydrogen atom) | 95.2 |

O=C(CO)C1CC1

| bond | radicals formed | bond dissociation enthalpy (kcal/mol) |
| --- | --- | --- |
| C-C | O=[C]C1CC1 + [CH2]O | 83.7 |
| C-O | [CH2]C(=O)C1CC1 + [OH] (hydroxyl radical) | 90.6 |
| C-C | O=[C]CO + [CH]1CC1 | 99.0 |
| C-H | O=C([CH]O)C1CC1 + [H] (hydrogen atom) | 81.2 |
| O-H | [O]CC(=O)C1CC1 + [H] (hydrogen atom) | 108.4 |
| C-H | O=C(CO)[C]1CC1 + [H] (hydrogen atom) | 106.1 |
| C-H | O=C(CO)C1[CH]C1 + [H] (hydrogen atom) | 109.7 |

O=CC=COCC(=O)O

| bond | radicals formed | bond dissociation enthalpy (kcal/mol) |
| --- | --- | --- |
| C-C | [CH]=O (formyl radical) + [CH]=COCC(=O)O | 100.6 |
| C-O | [CH]=CC=O + [O]CC(=O)O | 103.6 |
| C-O | [O]C=CC=O + [CH2]C(=O)O | 60.4 |
| C-C | [CH2]OC=CC=O + O=[C]O | 88.1 |
| C-O | O=[C]COC=CC=O + [OH] (hydroxyl radical) | 108.9 |
| C-H | O=[C]C=COCC(=O)O + [H] (hydrogen atom) | 89.9 |
| C-H | O=C[C]=COCC(=O)O + [H] (hydrogen atom) | 113.7 |
| C-H | O=CC=[C]OCC(=O)O + [H] (hydrogen atom) | 109.4 |
| C-H | O=CC=CO[CH]C(=O)O + [H] (hydrogen atom) | 91.9 |
| O-H | [O]C(=O)COC=CC=O + [H] (hydrogen atom) | 111.7 |